Bonds broken and formed (calculated, gas phase, 298.15 K, bond dissociation enthalpies in kJ/mol, from a machine-learned potential, ±1.8 kJ/mol)

COC(O)CC=O + hydrogen, [H][H] → O=CCC(O)O + methane, C: ΔH -95.0 kJ/mol
  broken: O-C in COC(O)CC=O 357.3, H-H in hydrogen, [H][H] 435.4
  formed: O-H in O=CCC(O)O 449.7, C-H in methane, C 438.0